Heart of single atoms of Ca and F, Ca10F10, calculated:

Start (Å):
F (0.07, 2.26, -0.05); Ca (0.91, 4.06, 0.05); F (2.79, 5.14, -0.04); Ca (4.80, 5.02, -0.01); F (6.41, 3.69, 0.07); Ca (7.07, 1.65, -0.02); F (6.30, -0.48, -0.05); Ca (5.02, -1.88, 0.00); F (3.43, -3.36, 0.13); Ca (1.83, -4.81, 0.01); F (0.48, -6.59, -0.10); Ca (-1.93, -5.02, -0.07); F (-3.43, -3.40, 0.05); Ca (-5.03, -2.01, 0.00); F (-6.41, -0.43, 0.10); Ca (-6.97, 1.60, -0.01); F (-6.46, 3.67, -0.00); Ca (-4.81, 4.92, -0.08); F (-2.74, 5.06, -0.08); Ca (-0.94, 4.24, -0.02)

Relaxed: Ca10F10
Energy released: 289 kcal/mol, ±2%

Heated to 2200 K, 1.5 ps at each temperature: Ca8F9 and Ca2F